Conformers, computed (gas phase, atoms numbered as in the SMILES, hydrogens last, ±0.1 kcal/mol):

C/N=C/OC:

{"conformer": "1", "shape": "N2-C3-O4-C5 0°", "energy_above_the_lowest_kcal_per_mol": 0.00}
{"conformer": "2", "shape": "N2-C3-O4-C5 -179°", "energy_above_the_lowest_kcal_per_mol": 5.59}

C/N=C\OC:

{"conformer": "1", "shape": "N2-C3-O4-C5 179°", "energy_above_the_lowest_kcal_per_mol": 0.00}
{"conformer": "2", "shape": "N2-C3-O4-C5 40°", "energy_above_the_lowest_kcal_per_mol": 5.26}

Fc1cc(/C=C/c2ccnnc2)ccn1:

{"conformer": "1", "shape": "C3-C4-C5-C6 2°; C5-C6-C7-C8 0°", "energy_above_the_lowest_kcal_per_mol": 0.00}
{"conformer": "2", "shape": "C3-C4-C5-C6 0°; C5-C6-C7-C8 179°", "energy_above_the_lowest_kcal_per_mol": 0.01}